Calculated bonds broken and formed (isolated molecules, 298.15 K, bond dissociation enthalpies in kcal/mol, from a machine-learned potential, ±0.6 kcal/mol)

COC1CCC(c2ccc(N)cc2)C1=O + chloromethane (CCl) → Cc1ccc(N)cc1 + COC1CCC(Cl)C1=O
Broken: C-C in COC1CCC(c2ccc(N)cc2)C1=O 94.2, C-Cl in chloromethane (CCl) 83.6
Formed: C-C in Cc1ccc(N)cc1 103.5, C-Cl in COC1CCC(Cl)C1=O 72.9
ΔH = 177.8 - 176.4 = 1.4 kcal/mol